Computed forces (±0.009 eV/Å), one bond to hydrogen stretched or pressed. Atoms in the order of the SMILES, hydrogens last

molecule                             bond     relaxed length (Å)  length (Å)  force on H, away from its neighbour (eV/Å)  energy above the relaxed shape (eV)
C=C[C@@H](OC/C=C/C(F)(F)F)C1CCC1     C3–H19   1.099               0.967       6.047                                       0.350
C=CC(F)F                             C1–H6    1.082               1.406       -4.768                                      1.043
CN(C)N(C(=O)O)C1CCC1                 C11–H25  1.085               0.955       6.472                                       0.369
COc1ccc(C[S@@](C)=O)cc1              C5–H17   1.080               1.297       -4.225                                      0.558
CC(=O)N[C@@H]1COC(=O)[C@H]1c1ccncc1  C1–H19   1.088               1.306       -3.990                                      0.530
CN(C)C#[N+][O-]                      C3–H11   1.086               1.412       -4.608                                      1.014
O=C(NO)NF                            O4–H8    0.960               1.057       -3.488                                      0.187
C/N=C(/CCN)C(N)=O                    N8–H19   1.013               1.215       -4.434                                      0.564